## Enthalpies of isomers (calculated, gas phase, 298.15 K, from a machine-learned potential, ±1.7 kJ/mol)

### C4H5F3N2

| isomer | relative enthalpy (kJ/mol) |
| --- | --- |
| N/N=C/C=C/C(F)(F)F | 113.0 |
| N#CCNCC(F)(F)F | 17.7 |
| N/C=C\C=N\C(F)(F)F | 0.0 |

### C14H16O

| isomer | relative enthalpy (kJ/mol) |
| --- | --- |
| O=C[C@H]1CCC=C[C@H]1Cc1ccccc1 | 6.0 |
| O=C[C@H]1CCC=C[C@@H]1Cc1ccccc1 | 0.0 |

### C8H12N2O

| isomer | relative enthalpy (kJ/mol) |
| --- | --- |
| CC#C[C@](N)(C#N)CCCO | 115.6 |
| CCc1cnnc(CO)c1C | 0.0 |